## Chain link cut from germanium, Ge32H56, heated, 1.5 ps at each temperature, calculated

temperature (K)  bonds left from before heating  pieces  outcome
300              100%                            1       holds its shape
700              100%                            1       holds its shape
1100             100%                            1       holds its shape
1600             100%                            1       holds its shape
2200             100%                            1       holds its shape